A distorted molecule, calculated positions (Å), displacements from the relaxed shape (Å), forces (meV/Å, ±9) and work on the way back, half of force times distance (meV). Atoms in the order of the SMILES, hydrogens last

O=C(O)C/C=N\OC(=O)CC(=O)O

20
positions, displacements, forces, work
O -0.337 -2.012 -0.544 0.030 -0.012 -0.020 -551 806 -35 13
C -1.109 -1.311 0.099 -0.010 0.049 -0.085 6932 -6475 5082 409
O -1.973 -0.593 -0.272 0.052 -0.087 -0.005 -6168 6554 -7345 427
C -1.104 -1.318 1.682 0.010 0.114 -0.013 884 -4452 -344 247
C -1.112 -0.062 2.332 -0.012 0.023 -0.027 -115 1678 1191 -4
N -0.348 0.891 1.984 0.032 -0.031 -0.066 -2926 2504 4469 233
O 0.378 0.559 1.008 -0.084 0.000 0.042 4004 -3322 -4402 261
C 0.906 1.583 0.267 0.017 -0.047 0.033 -188 -4084 -1473 -70
O 0.514 2.628 0.479 -0.105 -0.143 0.038 -712 6202 437 398
C 1.686 1.056 -0.936 -0.067 -0.052 -0.048 3798 2232 4215 286
C 0.839 0.482 -1.972 -0.084 -0.015 0.017 2925 420 -676 132
O -0.267 0.760 -2.241 -0.006 0.105 -0.098 -3287 111 -38 -18
O 1.674 -0.156 -2.756 -0.008 0.075 0.057 -792 -2851 -2957 188
H -1.839 -0.408 -1.331 -0.003 -0.064 -0.128 -536 -583 3309 192
H -1.967 -1.889 2.103 0.043 0.078 0.099 519 146 -825 24
H -0.168 -1.924 2.031 0.079 0.091 0.028 -1496 1003 -811 25
H -1.714 0.098 3.217 0.032 -0.005 0.011 30 217 -133 1
H 2.538 0.402 -0.452 0.085 0.043 0.072 -1877 584 -1486 121
H 2.319 2.001 -1.282 0.005 0.060 0.025 -1656 -1972 118 62
H 1.144 -0.631 -3.497 0.051 -0.029 -0.013 1210 1281 1702 -1

Sum of the work: 2926 meV. Energy above the relaxed shape: 2782 meV